Reaction enthalpies from bond strengths, computed (isolated molecules, 298.15 K, bond dissociation enthalpies in kJ/mol, from a machine-learned potential, ±3 kJ/mol):

C#Cc1ncc2c(OC)cc(CC)nc2n1 + Cl (hydrogen chloride) → C#Cc1nc(Cl)c2c(OC)cc(CC)nc2n1 + [H][H] (hydrogen): ΔH 75.1 kJ/mol
  broken: C-H in C#Cc1ncc2c(OC)cc(CC)nc2n1 445.2, Cl-H in Cl (hydrogen chloride) 431.1
  formed: C-Cl in C#Cc1nc(Cl)c2c(OC)cc(CC)nc2n1 365.8, H-H in [H][H] (hydrogen) 435.4